Calculated conformers (isolated molecules, atoms numbered as in the SMILES, hydrogens last, ±0.1 kcal/mol):

**CC[C@]1(Cl)C[C@@H](S(N)(=O)=O)C[C@](F)([N+](=O)[O-])CS1**

conformer	shape	energy above the lowest (kcal/mol)
1	C1-C2-C3-Cl4 58°; C5-C6-S7-N8 -176°; C6-S7-N8-H27 107°; C11-C12-N14-O15 -5°	0.00
2	C1-C2-C3-Cl4 -67°; C5-C6-S7-N8 60°; C6-S7-N8-H27 119°; C11-C12-N14-O15 174°	0.67
3	C1-C2-C3-Cl4 -66°; C5-C6-S7-N8 -64°; C6-S7-N8-H27 -111°; C11-C12-N14-O15 -6°	0.90
4	C1-C2-C3-Cl4 -65°; C5-C6-S7-N8 -175°; C6-S7-N8-H27 104°; C11-C12-N14-O15 -76°	1.38
5	C1-C2-C3-Cl4 -54°; C5-C6-S7-N8 -169°; C6-S7-N8-H27 107°; C11-C12-N14-O15 -126°	2.76

**CC[C@]1(Cl)C[C@@H](S(N)(=O)=O)C[C@@](F)([N+](=O)[O-])CS1**

conformer	shape	energy above the lowest (kcal/mol)
1	C1-C2-C3-Cl4 58°; C5-C6-S7-N8 -175°; C6-S7-N8-H27 -121°; C11-C12-N14-O15 -110°	0.00
2	C1-C2-C3-Cl4 -66°; C5-C6-S7-N8 -63°; C6-S7-N8-H27 -113°; C11-C12-N14-O15 -114°	0.65
3	C1-C2-C3-Cl4 174°; C5-C6-S7-N8 60°; C6-S7-N8-H27 -116°; C11-C12-N14-O15 67°	0.71
4	C1-C2-C3-Cl4 67°; C5-C6-S7-N8 -170°; C6-S7-N8-H27 -127°; C11-C12-N14-O15 -121°	0.76
5	C1-C2-C3-Cl4 -54°; C5-C6-S7-N8 -171°; C6-S7-N8-H27 106°; C11-C12-N14-O15 -121°	1.04

**CC[C@]1(Cl)CC[C@H](N(C)C(F)(F)F)C1**

conformer	shape	energy above the lowest (kcal/mol)
1	C1-C2-C3-Cl4 -64°; C6-C7-N8-C9 -70°; C7-N8-C10-F11 65°	0.00
2	C1-C2-C3-Cl4 64°; C6-C7-N8-C9 -68°; C7-N8-C10-F11 -55°	0.01
3	C1-C2-C3-Cl4 64°; C6-C7-N8-C9 -45°; C7-N8-C10-F11 177°	0.18
4	C1-C2-C3-Cl4 64°; C6-C7-N8-C9 64°; C7-N8-C10-F11 66°	0.89
5	C1-C2-C3-Cl4 -65°; C6-C7-N8-C9 147°; C7-N8-C10-F11 160°	0.92

**CC[C@]1(Cl)CC[C@@H](N(C)C(F)(F)F)C1**

conformer	shape	energy above the lowest (kcal/mol)
1	C1-C2-C3-Cl4 -64°; C6-C7-N8-C9 51°; C7-N8-C10-F11 -175°	0.00
2	C1-C2-C3-Cl4 -64°; C6-C7-N8-C9 74°; C7-N8-C10-F11 -64°	0.04
3	C1-C2-C3-Cl4 64°; C6-C7-N8-C9 50°; C7-N8-C10-F11 -175°	0.11
4	C1-C2-C3-Cl4 63°; C6-C7-N8-C9 74°; C7-N8-C10-F11 178°	0.17
5	C1-C2-C3-Cl4 176°; C6-C7-N8-C9 49°; C7-N8-C10-F11 65°	1.18

**CC[C@]1(Cl)CC[C@H]2CCCN[C@]2(C(F)F)C1**

conformer	shape	energy above the lowest (kcal/mol)
1	C1-C2-C3-Cl4 -64°; N11-C12-C13-F14 -55°; C2 on C3 equatorial; Cl4 on C3 axial; C8 on C7 equatorial; N11 on C12 equatorial; C13 on C12 axial; C6 on C7 equatorial; C13 on C12 axial; C16 on C12 equatorial	0.00
2	C1-C2-C3-Cl4 62°; N11-C12-C13-F14 -55°; C2 on C3 equatorial; Cl4 on C3 axial; C8 on C7 equatorial; N11 on C12 equatorial; C13 on C12 axial; C6 on C7 equatorial; C13 on C12 axial; C16 on C12 equatorial	0.11
3	C1-C2-C3-Cl4 179°; N11-C12-C13-F14 -55°; C2 on C3 equatorial; Cl4 on C3 axial; C8 on C7 equatorial; N11 on C12 equatorial; C13 on C12 axial; C6 on C7 equatorial; C13 on C12 axial; C16 on C12 equatorial	1.06
4	C1-C2-C3-Cl4 -64°; N11-C12-C13-F14 169°; C2 on C3 equatorial; Cl4 on C3 axial; C8 on C7 equatorial; N11 on C12 equatorial; C13 on C12 axial; C6 on C7 equatorial; C13 on C12 axial; C16 on C12 equatorial	3.78
5	C1-C2-C3-Cl4 62°; N11-C12-C13-F14 167°; C2 on C3 equatorial; Cl4 on C3 axial; C8 on C7 equatorial; N11 on C12 equatorial; C13 on C12 axial; C6 on C7 equatorial; C13 on C12 axial; C16 on C12 equatorial	3.85

**CC[C@]1(Cl)CC[C@@H]2CCCN[C@]2(C(F)F)C1**

conformer	shape	energy above the lowest (kcal/mol)
1	C1-C2-C3-Cl4 -64°; N11-C12-C13-F14 -62°; C2 on C3 equatorial; Cl4 on C3 axial; C8 on C7 axial; N11 on C12 equatorial; C13 on C12 axial; C6 on C7 equatorial; C13 on C12 equatorial; C16 on C12 axial	0.00
2	C1-C2-C3-Cl4 -64°; N11-C12-C13-F14 51°; C2 on C3 equatorial; Cl4 on C3 axial; C8 on C7 axial; N11 on C12 equatorial; C13 on C12 axial; C6 on C7 equatorial; C13 on C12 equatorial; C16 on C12 axial	3.41
3	C1-C2-C3-Cl4 62°; N11-C12-C13-F14 51°; C2 on C3 equatorial; Cl4 on C3 axial; C8 on C7 axial; N11 on C12 equatorial; C13 on C12 axial; C6 on C7 equatorial; C13 on C12 equatorial; C16 on C12 axial	3.48
4	C1-C2-C3-Cl4 -64°; N11-C12-C13-F14 164°; C2 on C3 equatorial; Cl4 on C3 axial; C8 on C7 axial; N11 on C12 equatorial; C13 on C12 axial; C6 on C7 equatorial; C13 on C12 equatorial; C16 on C12 axial	5.68
5	C1-C2-C3-Cl4 -65°; N11-C12-C13-F14 178°	5.74